# Computed conformers of COC(=O)c1cccc(OCN(C)C)c1 (isolated molecules, atoms numbered as in the SMILES, hydrogens last, from a machine-learned potential, ±0.4 kJ/mol)

conformer,shape,energy above the lowest (kJ/mol)
1,C1-O2-C3-O4 1°; O2-C3-C5-C6 1°; C8-C9-O10-C11 178°; C9-O10-C11-N12 -177°; O10-C11-N12-C13 -65°,0.0
2,C1-O2-C3-O4 0°; O2-C3-C5-C6 180°; C8-C9-O10-C11 180°; C9-O10-C11-N12 -180°; O10-C11-N12-C13 -64°,1.2
3,C1-O2-C3-O4 0°; O2-C3-C5-C6 -178°; C8-C9-O10-C11 2°; C9-O10-C11-N12 179°; O10-C11-N12-C13 -64°,2.6
4,C1-O2-C3-O4 0°; O2-C3-C5-C6 0°; C8-C9-O10-C11 0°; C9-O10-C11-N12 180°; O10-C11-N12-C13 -64°,2.7